Distorted molecules: calculated positions (Å) and forces (meV/Å, ±9); atoms in the order of the SMILES, hydrogens last

NCc1cc(-c2ccco2)n[nH]1

Energy above the relaxed shape: 1064 meV

21
positions, forces
N 0.671 2.565 2.995 -24 269 141
C -0.024 2.640 1.709 7 -1996 427
C -0.039 1.157 1.159 -54 12767 -7746
C -0.081 0.876 -0.243 -5 -1330 1830
C -0.112 -0.534 -0.168 15 349 -422
C -0.164 -1.481 -1.263 -4 -140 81
C -0.242 -2.838 -1.320 3 47 -21
C -0.263 -3.176 -2.709 8 13 2
C -0.196 -2.003 -3.385 -13 20 45
O -0.136 -0.955 -2.519 0 -10 -38
N -0.081 -0.961 1.094 -56 -1536 26
N -0.045 0.168 1.818 43 -8038 5454
H 1.666 2.460 2.848 3 29 2
H 0.536 3.419 3.518 51 9 78
H 0.406 3.357 1.004 44 -440 -193
H -1.048 2.959 1.906 -11 -100 -42
H -0.092 1.487 -1.128 14 236 263
H -0.281 -3.497 -0.472 2 1 5
H -0.320 -4.157 -3.144 -1 -19 -9
H -0.184 -1.751 -4.428 4 5 -10
H 0.027 0.133 2.819 -26 -136 124

O/N=C(\Cc1ccc(F)cc1)C(F)F

Energy above the relaxed shape: 4264 meV

22
positions, forces
O -2.127 -0.367 -1.704 120 -5125 -7325
N -2.625 0.207 -0.734 92 4985 8892
C -1.677 0.922 -0.036 -3028 -377 -2181
C -0.349 1.274 -0.738 339 -1069 7053
C 0.650 0.149 -0.248 -3354 2200 -5747
C 1.279 0.111 0.864 708 3758 8654
C 2.173 -0.791 1.318 3098 -5512 -1174
C 2.569 -1.928 0.490 -6632 7740 -5085
F 3.458 -2.768 0.608 3644 -3499 1643
C 1.949 -1.752 -0.888 -28 -1886 2424
C 0.940 -0.816 -1.166 3856 -1835 3360
C -2.209 1.711 1.245 -927 -4962 -4136
F -1.429 1.351 2.267 327 1357 810
F -2.276 2.957 0.873 756 2552 1003
H -2.892 -0.959 -2.093 2358 1721 911
H -0.083 2.231 -0.207 188 -633 -1390
H -0.421 1.213 -1.744 -263 453 -3040
H 1.038 0.885 1.776 390 -1457 -2636
H 2.665 -0.882 2.249 -52 1000 1313
H 2.032 -2.588 -1.593 459 411 161
H 0.518 -0.951 -2.042 -2267 -18 -4136
H -3.231 1.334 1.372 213 196 626